A molecule relaxed and distorted, computed positions (Å). Atoms in the order of the SMILES, hydrogens last

**C=C[C@H](O/C=C/[C@@H]1CO1)[S@](C)=O**

0.663 eV higher:
24
positions
C -1.371 3.276 0.527
C -1.781 1.967 0.239
C -0.955 0.736 0.133
O 0.411 1.032 0.248
C 1.251 0.036 0.649
C 0.975 -1.254 0.840
C 2.029 -2.179 1.283
C 1.930 -3.619 1.038
O 1.669 -3.085 2.337
S -1.292 -0.135 -1.479
C -0.827 1.224 -2.550
O -2.767 -0.275 -1.537
H -1.948 4.028 0.583
H -0.238 3.325 0.699
H -2.836 1.811 0.058
H -1.269 0.001 0.881
H 2.245 0.434 0.801
H -0.007 -1.675 0.678
H 3.019 -1.752 1.393
H 1.060 -4.002 0.519
H 2.833 -4.211 0.956
H 0.204 1.500 -2.336
H -1.499 2.061 -2.381
H -0.917 0.856 -3.568

Relaxed:
24
positions
C -1.292 3.173 0.519
C -1.781 1.967 0.239
C -0.955 0.736 0.133
O 0.411 1.032 0.248
C 1.251 0.036 0.649
C 0.975 -1.254 0.840
C 2.029 -2.179 1.283
C 1.930 -3.619 1.038
O 1.669 -3.085 2.337
S -1.292 -0.135 -1.479
C -0.827 1.224 -2.550
O -2.767 -0.275 -1.537
H -1.948 4.028 0.583
H -0.238 3.325 0.699
H -2.836 1.811 0.058
H -1.269 0.001 0.881
H 2.245 0.434 0.801
H -0.007 -1.675 0.678
H 3.019 -1.752 1.393
H 1.060 -4.002 0.519
H 2.833 -4.211 0.956
H 0.204 1.500 -2.336
H -1.499 2.061 -2.381
H -0.917 0.856 -3.568